**Reaction enthalpies from bond strengths, computed (gas phase, 298.15 K, bond dissociation enthalpies in kcal/mol, from a machine-learned potential, ±0.5 kcal/mol)**

N#Cc1cccc(N)c1 + O → Nc1cccc(O)c1 + C#N; broken C-C in N#Cc1cccc(N)c1 134.0, O-H in O 118.6; formed C-O in Nc1cccc(O)c1 111.6, C-H in C#N 126.3; ΔH 252.6 - 237.9 = 14.7 kcal/mol